Calculated proton affinities (gas phase, 298.15 K, machine-learned potential, ±0.7 kcal/mol)

CC(=O)NC1(C(F)(F)F)CCSC1C(=O)OCNO:

ion formed	atom	proton affinity (kcal/mol)
CC(=O)NC1(C(F)(F)F)CCSC1C(=O)OC[NH2+]O	N	217.2
CC(=[OH+])NC1(C(F)(F)F)CCSC1C(=O)OCNO	O	212.1
CC(=O)NC1(C(F)(F)F)CCSC1C(=[OH+])OCNO	O	208.7
CC(=O)NC1(C(F)(F)F)CC[SH+]C1C(=O)OCNO	S	202.9

CC(=O)NC1(C(N)=O)CCC(C(=O)Nc2nc(C(F)F)n[nH]2)C1:

ion formed	atom	proton affinity (kcal/mol)
CC(=O)NC1(C(N)=O)CCC(C(=O)Nc2[nH]nc(C(F)F)[nH+]2)C1	N	228.5
CC(=O)NC1(C(N)=O)CCC(C(=O)Nc2nc(C(F)F)[nH+][nH]2)C1	N	217.3
CC(=O)NC1(C(N)=[OH+])CCC(C(=O)Nc2nc(C(F)F)n[nH]2)C1	O	214.8
CC(=[OH+])NC1(C(N)=O)CCC(C(=O)Nc2nc(C(F)F)n[nH]2)C1	O	214.2
CC(=O)NC1(C(N)=O)CCC(C(=[OH+])Nc2nc(C(F)F)n[nH]2)C1	O	212.9